One bond to hydrogen stretched or pressed: computed positions (Å) and forces (kcal/mol/Å, ±0.2); atoms in the order of the SMILES, hydrogens last

molecule                       bond     relaxed length (Å)  length (Å)  force on H, away from its neighbour (kcal/mol/Å)  energy above the relaxed shape (kcal/mol)
C=CC[C@H]1O[C@@H]1F            C3–H12   1.092               1.004       84.8                                              3.4
C=C[C@H](S/C=C/C(=O)OC)C1CCC1  C13–H28  1.087               1.196       -61.0                                             3.7
C#CC(=O)CCC(=O)C(F)F           C5–H14   1.093               1.201       -60.1                                             3.6

C=CC[C@H]1O[C@@H]1F:

atom  x (Å)   y (Å)   z (Å)   Fx (kcal/mol/Å)  Fy (kcal/mol/Å)  Fz (kcal/mol/Å)
C1    -2.255  0.983   0.748   0.6              -0.8             -0.2
C2    -0.933  0.954   0.598   1.0              1.9              -0.3
C3    -0.120  -0.304  0.551   47.5             62.9             -8.3
C4    0.634   -0.420  -0.743  1.0              1.9              0.5
O5    1.772   0.480   -0.893  0.1              0.0              -0.3
C6    2.007   -0.880  -0.820  0.4              -0.3             -0.4
F7    2.448   -1.449  -1.966  0.0              0.0              0.2
H8    -2.827  0.071   0.859   -0.2             0.1              0.1
H9    -2.798  1.916   0.768   -0.2             0.1              0.0
H10   -0.382  1.880   0.485   -0.2             0.4              0.1
H11   0.601   -0.315  1.371   1.0              1.3              0.0
H12   -0.718  -1.104  0.653   -50.8            -67.3            8.8
H13   0.047   -0.498  -1.651  -0.2             -0.2             -0.2
H14   2.575   -1.240  0.029   0.0              0.0              0.0

C=C[C@H](S/C=C/C(=O)OC)C1CCC1:

atom  x (Å)   y (Å)   z (Å)   Fx (kcal/mol/Å)  Fy (kcal/mol/Å)  Fz (kcal/mol/Å)
C1    -0.471  -2.497  0.934   -0.7             -0.8             0.5
C2    -0.357  -1.957  -0.279  0.6              0.5              -0.2
C3    0.630   -0.891  -0.620  -0.1             -0.6             0.2
S4    -0.219  0.647   -1.128  0.1              0.3              0.0
C5    -1.015  1.064   0.350   0.0              -0.1             -0.2
C6    -1.768  2.159   0.522   0.1              0.4              -0.3
C7    -2.385  2.397   1.835   -0.4             -0.6             1.3
O8    -2.259  1.702   2.816   -0.1             0.7              -1.1
O9    -3.131  3.518   1.817   0.4              -0.4             -0.2
C10   -3.770  3.817   3.061   0.4              0.5              0.2
C11   1.534   -1.293  -1.769  0.8              -0.3             0.1
C12   2.520   -2.458  -1.523  1.6              0.3              0.7
C13   3.558   -1.690  -2.371  51.7             -0.3             18.6
C14   2.747   -0.400  -2.114  1.4              0.4              -0.1
H15   -1.195  -3.272  1.139   0.4              0.5              -0.2
H16   0.157   -2.173  1.754   0.1              0.1              0.0
H17   -1.001  -2.285  -1.088  -0.2             -0.1             -0.2
H18   1.242   -0.654  0.253   0.0              0.1              -0.2
H19   -0.893  0.379   1.182   0.0              -0.2             0.2
H20   -1.949  2.879   -0.263  0.0              -0.1             0.1
H21   -4.335  4.725   2.886   -0.1             0.0              0.0
H22   -4.428  3.004   3.354   -0.3             -0.2             0.0
H23   -3.028  3.970   3.840   -0.1             -0.1             -0.1
H24   0.935   -1.485  -2.662  -0.3             -0.1             -0.3
H25   2.222   -3.453  -1.841  0.1              -0.5             -0.3
H26   2.814   -2.492  -0.474  -0.4             -0.1             -0.1
H27   3.509   -1.985  -3.418  2.5              0.0              0.8
H28   4.697   -1.712  -2.008  -57.7            0.7              -19.7
H29   3.100   0.120   -1.223  -0.2             0.1              -0.1
H30   2.640   0.317   -2.925  0.3              -0.3             0.3

C#CC(=O)CCC(=O)C(F)F:

atom  x (Å)   y (Å)   z (Å)   Fx (kcal/mol/Å)  Fy (kcal/mol/Å)  Fz (kcal/mol/Å)
C1    0.954   -2.817  2.855   0.5              -0.7             1.0
C2    0.429   -2.148  2.000   -0.5             0.9              -0.9
C3    -0.168  -1.336  0.948   1.5              -2.8             -0.5
O4    -1.355  -1.107  0.925   -0.4             0.6              -0.4
C5    0.788   -0.833  -0.107  18.7             -42.1            -26.8
C6    0.110   0.122   -1.066  0.6              -1.7             -0.5
C7    -0.241  1.423   -0.396  -0.1             0.1              -0.5
O8    0.097   1.728   0.721   0.3              0.0              0.7
C9    -1.039  2.429   -1.227  0.0              0.0              0.6
F10   -0.266  2.836   -2.266  0.2              0.1              -0.2
F11   -2.137  1.836   -1.746  -0.5             -0.2             -0.3
H12   1.394   -3.407  3.621   -0.1             0.2              -0.3
H13   1.633   -0.363  0.397   0.7              -2.1             -1.4
H14   1.219   -1.792  -0.688  -21.4            47.7             29.7
H15   0.756   0.353   -1.916  0.1              0.0              0.0
H16   -0.805  -0.306  -1.473  -0.1             -0.1             -0.2
H17   -1.334  3.292   -0.636  0.2              0.0              -0.1